Calculated isomers (isolated molecules, 298.15 K, ±4 kJ/mol):

**C14H20N4O2S**

isomer: relative enthalpy (kJ/mol)
CCOC[C@](C)(COCc1nncs1)c1ccnnc1C: 118.5
NS(=O)(=O)c1cccc(/N=N/[C@H]2CC[C@@H]3CNC[C@@H]3C2)c1: 0.0
CSc1ccccc1C(=O)CN[C@H]1NN(C)C[C@@H]1/C=N\O: 178.5
N[C@H]1Cc2cncc(S(=O)(=O)[C@@]34CCNC[C@@H]3NCC4)c21: 42.2

**C18H34N2Si**

C[Si](C)(C)[C@H]1CCCC[C@H](/C=C/[C@@H]2CC[C@@H]3NCN[C@@H]23)C1: 0.0
C#C[C@]1(N(C)C)CC[C@H]2CC[C@H]([Si](C)(C)C)[C@H]2[C@@H]1N(C)C: 131.8